Acidities of CC(=O)C1CCCNC1, calculated (gas phase, 298.15 K, machine-learned potential, ±2 kJ/mol):

ion formed: atom, deprotonation enthalpy (kJ/mol)
- [CH2-]C(=O)C1CCCNC1: C, 1527
- CC(=O)[C-]1CCCNC1: C, 1531
- CC(=O)C1CCC[N-]C1: N, 1602